**Computed conformers (gas phase, atoms numbered as in the SMILES, hydrogens last, machine-learned potential, ±0.1 kcal/mol)**

C=C[C@@H]1C[C@H](C(N)=O)CCC1=O:

conformer  shape                                                    ΔE (kcal/mol)
1          C1-C2-C3-C4 -110°; C4-C5-C6-N7 113°; C5-C6-N7-H20 -179°  0.00
2          C1-C2-C3-C4 -4°; C4-C5-C6-N7 117°; C5-C6-N7-H20 -3°      0.36

CN(C)c1cccc2ccc(Br)cc12:

conformer  shape             ΔE (kcal/mol)
1          C1-N2-C4-C5 20°   0.00
2          C1-N2-C4-C5 111°  4.69